## Geometry (computed, isolated molecules, Å, at the energy minimum)

### FC(F)(F)/C=C/C=C\C=C\c1cccs1, C11H9F3S

24
FC(F)(F)/C=C/C=C\C=C\c1cccs1 C11H9F3S
C -1.7258 -3.3042 3.3888
H -0.7718 -1.5587 4.3631
C -1.0543 -2.0570 3.4478
C 1.1355 2.1362 -0.5775
C -1.9617 -3.7037 2.1042
H -2.0194 -3.8771 4.2540
H -0.1585 -0.2879 -0.1596
H -2.4475 -4.6033 1.7667
H 1.6469 3.0893 -0.5262
H 0.3419 0.6790 -1.9992
C -0.1207 -0.2724 1.9433
C 0.8981 1.7769 -4.3811
F 0.1211 2.6284 -5.0679
C -0.7889 -1.5251 2.2079
S -1.3715 -2.5701 0.9644
F 2.0246 1.6307 -5.0951
H 0.1868 0.2767 2.8272
C 1.1873 2.2895 -3.0154
F 0.2778 0.5939 -4.3742
C 0.8190 1.5186 0.5825
C 0.8492 1.6291 -1.9017
H 1.0945 2.0137 1.5067
H 1.6938 3.2447 -2.9885
C 0.1437 0.2528 0.7296

Rotational constants (GHz): 1.234, 0.161, 0.146

### O=C(/C=C(/O)c1ccccc1)CCO, C11H12O3

26
O=C(/C=C(/O)c1ccccc1)CCO C11H12O3
C -0.6921 3.8528 -0.3473
C 0.5438 3.0666 0.0467
H 2.7165 -2.0975 0.4160
H -1.9944 2.6278 0.3129
O 2.8289 -1.1512 0.2866
H -0.6657 -0.6775 1.6529
C -0.6085 -1.4784 0.9306
H 1.3985 -2.6243 -1.5527
C 0.5601 -2.5794 -0.8696
H -2.4526 -2.3795 1.5334
H 0.8070 3.2727 1.0878
H -0.3956 -4.3157 -1.6863
O -1.7968 3.5546 0.4829
C 0.4825 -1.5448 0.0648
C -1.6114 -2.4336 0.8575
C -0.4535 -3.5282 -0.9489
C 1.6002 -0.5850 0.1706
H -2.3256 -4.1948 -0.1419
H -0.9322 3.6551 -1.3956
H 1.4038 3.3665 -0.5585
H 2.4740 1.2892 0.3233
C 0.3496 1.5703 -0.0957
O -0.7394 1.1106 -0.4099
C -1.5384 -3.4568 -0.0842
H -0.5014 4.9189 -0.2411
C 1.5427 0.7615 0.1657

Rotational constants (GHz): 1.184, 0.401, 0.323

### O=C(/C=C(\O)c1ccccc1)CCO, C11H12O3

26
O=C(/C=C(\O)c1ccccc1)CCO C11H12O3
H -4.1877 1.3432 1.3959
H -3.9128 3.8029 1.4320
C -1.9123 3.7412 0.6559
H 1.5365 -2.9750 0.9063
H -0.5430 -1.1439 0.5674
O 2.2727 -0.8484 -1.1146
H 1.7377 0.6965 -1.1466
H 2.3990 -3.4330 -1.9867
H -1.7906 4.8148 0.6624
C -3.2581 1.7895 1.0731
C 0.1063 0.7060 -0.2483
C -2.2213 0.9788 0.6349
C -0.8736 2.9328 0.2122
H 0.0544 3.3673 -0.1268
C -3.1048 3.1728 1.0891
C 1.4010 -2.8615 -0.1726
O 3.7967 -3.1446 -0.4852
O 1.0411 1.3660 -0.9171
H 0.4313 -3.3018 -0.4173
C 2.5200 -3.5755 -0.9093
C -1.0169 1.5435 0.2064
C 0.2147 -0.6352 -0.0046
C 1.3466 -1.3844 -0.4774
H -2.3591 -0.0923 0.6089
H 2.4690 -4.6427 -0.7037
H 3.8533 -2.2169 -0.7342

Rotational constants (GHz): 2.348, 0.273, 0.248